**Geometry, computed (isolated molecules, Å, at the energy minimum)**

COC(=O)[C@@H]1CCC[C@H](Br)N1, C7H12BrNO2:

Rotational constants (GHz): 1.490, 0.433, 0.387

23
COC(=O)[C@@H]1CCC[C@H](Br)N1 C7H12BrNO2
H 1.58 -2.49 1.50
Br 1.82 -2.62 -0.96
H -3.50 0.79 -1.84
C -3.45 1.34 -0.91
C -0.26 0.11 0.43
H 2.44 1.52 0.27
N 0.08 -1.20 0.95
H -0.64 -1.89 0.76
H -3.66 2.39 -1.07
O -2.33 -0.93 -0.22
H -4.14 0.91 -0.19
C -1.67 0.08 -0.09
C 2.16 0.54 -0.13
H 0.44 1.58 -0.97
H 3.38 -0.89 0.96
H 0.62 -0.09 -1.51
H 2.18 -0.07 1.95
H -0.24 0.84 1.25
C 1.39 -1.65 0.84
C 0.72 0.58 -0.65
H 2.83 0.33 -0.96
C 2.37 -0.51 0.97
O -2.11 1.30 -0.39

COC(=O)[C@@H]1CCC[C@@H](C(=O)OC)N1, C9H15NO4:

Rotational constants (GHz): 1.403, 0.374, 0.340

29
COC(=O)[C@@H]1CCC[C@@H](C(=O)OC)N1 C9H15NO4
H 3.79 1.60 -2.26
H -0.36 2.89 -0.95
C 3.33 2.25 -1.53
C 1.44 0.89 -1.34
H -2.29 0.21 0.91
H 3.54 3.29 -1.75
N -0.62 -0.47 -1.09
C -0.08 0.81 -1.47
O -1.16 -2.43 1.86
H 0.35 1.74 1.13
H -0.28 0.96 -2.54
H -0.22 -1.22 -1.63
C -0.79 1.92 -0.69
H -1.66 -3.83 3.22
C -0.47 -0.77 0.33
C -0.94 -2.19 0.56
O 1.90 2.13 -1.58
H -1.83 1.91 -1.00
O 2.16 -0.04 -1.08
C -1.53 -3.79 2.14
H 0.58 -0.76 0.65
H -0.75 -4.47 1.82
C -1.23 0.27 1.15
H 3.69 1.99 -0.54
H -2.46 -4.04 1.64
H -1.25 2.43 1.35
O -1.05 -3.02 -0.31
H -1.11 0.06 2.21
C -0.70 1.66 0.81

COC(=O)[C@@H]1CCC[C@@H](C(C)(C)C)N1, C11H21NO2:

Rotational constants (GHz): 0.977, 0.520, 0.409

35
COC(=O)[C@@H]1CCC[C@@H](C(C)(C)C)N1 C11H21NO2
H 1.18 2.32 -2.02
C -1.41 -2.05 0.44
H -0.31 -3.74 -1.23
H 1.30 2.14 1.70
C -1.45 -0.75 1.24
H 2.47 -0.10 1.31
O -2.34 -2.54 -0.15
C -0.10 -3.88 -0.17
H 3.54 0.47 0.04
H 2.40 -0.84 -0.30
H 2.86 1.89 -1.72
H -0.81 -4.60 0.24
C -2.38 0.73 -0.55
C 1.83 1.53 -1.65
H 1.73 0.67 -2.32
H -0.85 1.84 -1.58
C 0.09 0.51 -0.17
N -0.21 0.02 1.18
H -2.38 -0.06 -1.31
H 2.64 2.72 0.71
C 2.53 0.10 0.24
C 1.61 2.37 0.68
C -1.04 1.46 -0.58
O -0.20 -2.63 0.52
H -1.07 2.30 0.11
C -2.63 0.12 0.82
H -3.54 -0.48 0.82
H -2.74 0.91 1.56
H 0.54 -0.58 1.49
H -3.19 1.42 -0.81
H 0.99 3.19 0.32
C 1.50 1.14 -0.21
H 0.11 -0.32 -0.89
H 0.92 -4.22 -0.03
H -1.59 -1.06 2.28

COC(=O)[C@@H]1CCC[C@H](C(C)(C)C)N1, C11H21NO2:

Rotational constants (GHz): 1.285, 0.381, 0.320

35
COC(=O)[C@@H]1CCC[C@H](C(C)(C)C)N1 C11H21NO2
C 1.25 -0.69 -1.77
H -0.89 -4.99 -1.67
C -0.26 0.99 0.09
H 2.15 1.18 -2.39
H 0.29 1.78 3.44
C 0.16 -4.74 -1.75
H 0.91 2.60 -0.75
H 2.11 -0.99 -1.17
H -2.66 1.10 1.32
H -1.72 -0.01 2.33
O -0.66 -3.11 0.13
H 0.59 -5.16 -2.65
O 0.33 -3.32 -1.88
H -1.12 1.23 -0.55
C 0.58 1.40 2.46
H 0.81 0.34 2.56
H -1.56 3.33 0.55
C -0.15 -2.61 -0.84
H 1.85 1.34 0.05
C -0.78 3.13 1.29
C 0.99 1.52 -0.60
H 0.42 1.09 -2.62
C 1.22 0.83 -1.93
H -0.87 -0.86 -1.73
H 1.49 1.92 2.16
C -0.02 -1.12 -1.06
H -1.09 3.58 2.23
C -1.84 1.03 2.04
H 0.13 3.64 0.97
H -2.14 1.58 2.93
C -0.55 1.63 1.47
H 0.68 -5.10 -0.87
N -0.12 -0.46 0.22
H -0.88 -0.87 0.74
H 1.33 -1.18 -2.74

COC(=O)[C@@H]1CCC[C@@H](C(N)=O)N1, C8H14N2O3:

Rotational constants (GHz): 1.522, 0.470, 0.424

27
COC(=O)[C@@H]1CCC[C@@H](C(N)=O)N1 C8H14N2O3
C 0.18 -0.27 0.35
N -0.24 -0.63 -1.00
H -1.81 2.32 -1.75
C 0.35 -1.55 1.13
H 1.72 -3.41 2.38
H 2.48 0.95 -2.88
H -1.73 0.07 1.27
N 1.67 0.54 -2.45
H -0.39 0.91 2.06
H 1.65 -0.42 -2.17
H 2.14 -2.28 3.70
O 0.46 2.44 -2.70
C -1.11 1.87 0.25
H -1.83 2.51 0.76
C 1.39 -2.55 2.96
H 1.14 0.24 0.29
O 1.25 -1.40 2.12
H 0.44 -2.79 3.44
C -0.81 0.64 1.09
H -2.60 0.94 -0.99
H -0.96 -1.33 -0.94
C -0.67 0.51 -1.81
C -1.64 1.45 -1.11
C 0.54 1.28 -2.35
H -0.20 2.46 0.12
H -1.15 0.09 -2.70
O -0.27 -2.56 0.93

COC(=O)[C@@H]1CCC[C@H](CN)N1, C8H16N2O2:

Rotational constants (GHz): 1.279, 0.638, 0.443

28
COC(=O)[C@@H]1CCC[C@H](CN)N1 C8H16N2O2
C -3.51 -1.12 1.73
O -1.67 -2.71 0.77
H -4.11 -0.26 2.01
H 2.12 2.81 -0.46
H 1.68 2.14 1.12
C 1.32 2.34 0.11
C 1.79 -1.21 -1.34
H -4.10 -1.82 1.15
H -0.76 0.94 0.52
N 0.01 0.31 0.31
C 0.97 1.01 -0.54
C -1.56 -1.53 0.53
C 2.19 0.13 -0.74
H 2.65 -1.87 -1.43
H 2.67 -0.02 0.23
C -0.46 -0.91 -0.31
H 0.53 1.22 -1.53
H 1.09 -2.14 0.47
H -0.12 3.56 -0.68
H -3.13 -1.62 2.62
H -0.92 -0.71 -1.30
H 2.91 0.64 -1.39
H 0.34 -2.79 -0.99
H 0.27 3.94 0.85
N 0.11 3.17 0.22
O -2.43 -0.60 0.95
H 1.41 -1.04 -2.36
C 0.70 -1.87 -0.51